## Bond dissociation enthalpy by substituent, computed (isolated molecules, 298.15 K, ±0.02 eV)

substituent: molecule; product; bond dissociation enthalpy (eV)
isopropyl: CCCCCCC(C)C; [CH2]C + [CH2]CCCC(C)C; 3.810
chloro: CCCCCCCl; [CH2]C + [CH2]CCCCl; 3.832
tert-butyl: CCCCCCC(C)(C)C; [CH2]C + [CH2]CCCC(C)(C)C; 3.834
methylthio: CCCCCCSC; [CH2]C + [CH2]CCCSC; 3.834
nitro: CCCCCC[N+](=O)[O-]; [CH2]C + [CH2]CCC[N+](=O)[O-]; 3.847

aminomethyl: CC(=O)NC(CN)NC(=O)c1ccccc1; CC(=O)NC(CN)NC(=O)c1[c]cccc1 + [H]; 4.735
carboxy: CC(=O)NC(NC(=O)c1ccccc1)C(=O)O; CC(=O)NC(NC(=O)c1[c]cccc1)C(=O)O + [H]; 4.827
methylthio: CSC(NC(C)=O)NC(=O)c1ccccc1; CSC(NC(C)=O)NC(=O)c1[c]cccc1 + [H]; 4.827
mercapto: CC(=O)NC(S)NC(=O)c1ccccc1; CC(=O)NC(S)NC(=O)c1[c]cccc1 + [H]; 4.832
ethynyl: C#CC(NC(C)=O)NC(=O)c1ccccc1; C#CC(NC(C)=O)NC(=O)c1[c]cccc1 + [H]; 4.837

hydroxymethyl: C=Cc1cscc1CO; C=Cc1[c]scc1CO + [H]; 5.095
chloro: C=Cc1cscc1Cl; C=Cc1[c]scc1Cl + [H]; 5.098
ethynyl: C#Cc1cscc1C=C; C#Cc1cs[c]c1C=C + [H]; 5.106
carboxy: C=Cc1cscc1C(=O)O; C=Cc1[c]scc1C(=O)O + [H]; 5.121
nitro: C=Cc1cscc1[N+](=O)[O-]; C=Cc1[c]scc1[N+](=O)[O-] + [H]; 5.131